**Bond strengths (computed, isolated molecules, 298.15 K, machine-learned potential, ±2 kJ/mol)**

COc1cccc(S(=O)(=O)NC[N+](=O)[O-])c1:

bond	radicals formed	bond dissociation enthalpy (kJ/mol)
C-O	[CH3] (methyl radical) + [O]c1cccc(S(=O)(=O)NC[N+](=O)[O-])c1	289
C-O	C[O] (methoxy radical) + O=[N+]([O-])CNS(=O)(=O)c1c[c]ccc1	434
C-S	COc1c[c]ccc1 + O=[N+]([O-])CN[S](=O)=O	368
N-S	COc1cccc([S](=O)=O)c1 + [NH]C[N+](=O)[O-]	310
C-N	COc1cccc(S([NH])(=O)=O)c1 + [CH2][N+](=O)[O-]	381
C-H	[CH2]Oc1cccc(S(=O)(=O)NC[N+](=O)[O-])c1 + [H] (hydrogen atom)	415
C-H	COc1[c]ccc(S(=O)(=O)NC[N+](=O)[O-])c1 + [H] (hydrogen atom)	477
C-H	COc1c[c]cc(S(=O)(=O)NC[N+](=O)[O-])c1 + [H] (hydrogen atom)	474
C-H	COc1cc[c]c(S(=O)(=O)NC[N+](=O)[O-])c1 + [H] (hydrogen atom)	484
N-H	COc1cccc(S(=O)(=O)[N]C[N+](=O)[O-])c1 + [H] (hydrogen atom)	459
C-H	COc1cccc(S(=O)(=O)N[CH][N+](=O)[O-])c1 + [H] (hydrogen atom)	382
C-H	COc1[c]c(S(=O)(=O)NC[N+](=O)[O-])ccc1 + [H] (hydrogen atom)	479
C-N	[CH2]NS(=O)(=O)c1cccc(OC)c1 + O=[N+][O-]	242

CC1CCCC(C(F)(F)F)N1:

bond	radicals formed	bond dissociation enthalpy (kJ/mol)
C-C	[CH3] (methyl radical) + FC(F)(F)C1CCC[CH]N1	353
C-C	CC1CCC[CH]N1 + F[C](F)F	391
C-F	CC1CCCC([C](F)F)N1 + [F] (fluorine atom)	534
C-H	[CH2]C1CCCC(C(F)(F)F)N1 + [H] (hydrogen atom)	428
C-H	C[C]1CCCC(C(F)(F)F)N1 + [H] (hydrogen atom)	384
C-H	CC1[CH]CCC(C(F)(F)F)N1 + [H] (hydrogen atom)	423
C-H	CC1C[CH]CC(C(F)(F)F)N1 + [H] (hydrogen atom)	416
C-H	CC1CC[CH]C(C(F)(F)F)N1 + [H] (hydrogen atom)	426
C-H	CC1CCC[C](C(F)(F)F)N1 + [H] (hydrogen atom)	378
N-H	CC1CCCC(C(F)(F)F)[N]1 + [H] (hydrogen atom)	403

CN(C)CNC(=O)c1cccc(N(C)C)c1:

bond	radicals formed	bond dissociation enthalpy (kJ/mol)
C-N	[CH3] (methyl radical) + C[N]CNC(=O)c1cccc(N(C)C)c1	333
C-N	C[N]C + [CH2]NC(=O)c1cccc(N(C)C)c1	315
C-N	[CH2]N(C)C + CN(C)c1cccc(C([NH])=O)c1	372
C-N	CN(C)C[NH] + CN(C)c1cccc([C]=O)c1	405
C-C	CN(C)CN[C]=O + CN(C)c1c[c]ccc1	423
C-N	CN(C)CNC(=O)c1c[c]ccc1 + C[N]C	399
C-N	C[N]c1cccc(C(=O)NCN(C)C)c1 + [CH3] (methyl radical)	297
C-H	[CH2]N(C)CNC(=O)c1cccc(N(C)C)c1 + [H] (hydrogen atom)	384
C-H	CN(C)[CH]NC(=O)c1cccc(N(C)C)c1 + [H] (hydrogen atom)	387
N-H	CN(C)C[N]C(=O)c1cccc(N(C)C)c1 + [H] (hydrogen atom)	444
C-H	CN(C)CNC(=O)c1[c]ccc(N(C)C)c1 + [H] (hydrogen atom)	468
C-H	CN(C)CNC(=O)c1c[c]cc(N(C)C)c1 + [H] (hydrogen atom)	470
C-H	CN(C)CNC(=O)c1cc[c]c(N(C)C)c1 + [H] (hydrogen atom)	466
C-H	[CH2]N(C)c1cccc(C(=O)NCN(C)C)c1 + [H] (hydrogen atom)	382
C-H	CN(C)CNC(=O)c1[c]c(N(C)C)ccc1 + [H] (hydrogen atom)	463

C[Si](C)(C)C=CB(O)O:

bond	radicals formed	bond dissociation enthalpy (kJ/mol)
C-Si	[CH3] (methyl radical) + C[Si](C)C=CB(O)O	379
C-Si	C[Si](C)C + [CH]=CB(O)O	412
C-B	[CH]=C[Si](C)(C)C + O[B]O	466
B-O	C[Si](C)(C)C=C[B]O + [OH] (hydroxyl radical)	629
C-H	[CH2][Si](C)(C)C=CB(O)O + [H] (hydrogen atom)	424
C-H	C[Si](C)(C)[C]=CB(O)O + [H] (hydrogen atom)	414
C-H	C[Si](C)(C)C=[C]B(O)O + [H] (hydrogen atom)	413
O-H	C[Si](C)(C)C=CB([O])O + [H] (hydrogen atom)	485

CCC=CCC(C)(C)C:

bond	radicals formed	bond dissociation enthalpy (kJ/mol)
C-C	[CH3] (methyl radical) + [CH2]C=CCC(C)(C)C	313
C-C	[CH2]C (ethyl radical) + [CH]=CCC(C)(C)C	420
C-C	[CH]=CCC + [CH2]C(C)(C)C	426
C-C	[CH2]C=CCC + C[C](C)C (tert-butyl radical)	302
C-C	CCC=CC[C](C)C + [CH3] (methyl radical)	366
C-H	[CH2]CC=CCC(C)(C)C + [H] (hydrogen atom)	425
C-H	C[CH]C=CCC(C)(C)C + [H] (hydrogen atom)	354
C-H	CC[C]=CCC(C)(C)C + [H] (hydrogen atom)	453
C-H	CCC=[C]CC(C)(C)C + [H] (hydrogen atom)	450
C-H	CCC=C[CH]C(C)(C)C + [H] (hydrogen atom)	370
C-H	[CH2]C(C)(C)CC=CCC + [H] (hydrogen atom)	428

CC(=O)Cc1ccc([N+](=O)[O-])cc1:

bond	radicals formed	bond dissociation enthalpy (kJ/mol)
C-C	[CH3] (methyl radical) + O=[C]Cc1ccc([N+](=O)[O-])cc1	356
C-C	C[C]=O (acetyl radical) + [CH2]c1ccc([N+](=O)[O-])cc1	293
C-C	[CH2]C(C)=O + O=[N+]([O-])c1cc[c]cc1	407
C-H	[CH2]C(=O)Cc1ccc([N+](=O)[O-])cc1 + [H] (hydrogen atom)	403
C-H	CC(=O)[CH]c1ccc([N+](=O)[O-])cc1 + [H] (hydrogen atom)	352
C-H	CC(=O)Cc1[c]cc([N+](=O)[O-])cc1 + [H] (hydrogen atom)	474
C-H	CC(=O)Cc1c[c]c([N+](=O)[O-])cc1 + [H] (hydrogen atom)	483
C-N	CC(=O)Cc1cc[c]cc1 + O=[N+][O-]	308

CN(C)CC(=O)Nc1cccc(Cl)c1:

bond	radicals formed	bond dissociation enthalpy (kJ/mol)
C-N	[CH3] (methyl radical) + C[N]CC(=O)Nc1cccc(Cl)c1	328
C-N	C[N]C + [CH2]C(=O)Nc1cccc(Cl)c1	330
C-C	[CH2]N(C)C + O=[C]Nc1cccc(Cl)c1	346
C-N	CN(C)C[C]=O + [NH]c1cccc(Cl)c1	361
C-N	CN(C)CC([NH])=O + Clc1c[c]ccc1	481
C-Cl	CN(C)CC(=O)Nc1c[c]ccc1 + [Cl] (chlorine atom)	405
C-H	[CH2]N(C)CC(=O)Nc1cccc(Cl)c1 + [H] (hydrogen atom)	394
C-H	CN(C)[CH]C(=O)Nc1cccc(Cl)c1 + [H] (hydrogen atom)	375
N-H	CN(C)CC(=O)[N]c1cccc(Cl)c1 + [H] (hydrogen atom)	431
C-H	CN(C)CC(=O)Nc1[c]ccc(Cl)c1 + [H] (hydrogen atom)	477
C-H	CN(C)CC(=O)Nc1c[c]cc(Cl)c1 + [H] (hydrogen atom)	472
C-H	CN(C)CC(=O)Nc1cc[c]c(Cl)c1 + [H] (hydrogen atom)	482
C-H	CN(C)CC(=O)Nc1[c]c(Cl)ccc1 + [H] (hydrogen atom)	481

CN(C)Cc1nn[nH]n1:

bond	radicals formed	bond dissociation enthalpy (kJ/mol)
C-N	[CH3] (methyl radical) + C[N]Cc1nn[nH]n1	333
C-N	C[N]C + [CH2]c1nn[nH]n1	294
C-C	[CH2]N(C)C + [c]1nn[nH]n1	441
C-H	[CH2]N(C)Cc1nn[nH]n1 + [H] (hydrogen atom)	389
C-H	CN(C)[CH]c1nn[nH]n1 + [H] (hydrogen atom)	350
N-H	CN(C)CC1=N[N]N=N1 + [H] (hydrogen atom)	457